Effects of one substituent, computed (gas phase, 298.15 K, machine-learned potential, ±2 kJ/mol):

Bond dissociation enthalpy:

substituent: molecule | product | bond dissociation enthalpy (kJ/mol)
2-furyl: CN(C)CC(=N)OCc1ccco1 | CN(C)CC(=[N])OCc1ccco1 + [H] | 416.4
allyl: C=CCCOC(=N)CN(C)C | C=CCCOC(=[N])CN(C)C + [H] | 416.8
4-methylphenyl: Cc1ccc(COC(=N)CN(C)C)cc1 | Cc1ccc(COC(=[N])CN(C)C)cc1 + [H] | 417.6
H: COC(=N)CN(C)C | COC(=[N])CN(C)C + [H] | 417.8
amino: CN(C)CC(=N)OCN | CN(C)CC(=[N])OCN + [H] | 419.0

Loss of carbon dioxide:

substituent: molecule | product | reaction enthalpy (kJ/mol)
propynyl: CC#CC(CBr)C(=O)O | CC#CCCBr + O=C=O | -39.5
H: O=C(O)CCBr | CCBr + O=C=O | -32.6
isopropyl: CC(C)C(CBr)C(=O)O | CC(C)CCBr + O=C=O | -31.7
2-oxopropyl: CC(=O)CC(CBr)C(=O)O | CC(=O)CCCBr + O=C=O | -27.9
trimethylsilyl: C[Si](C)(C)C(CBr)C(=O)O | C[Si](C)(C)CCBr + O=C=O | -19.6